## Calculated reaction thermochemistry (isolated molecules, 298.15 K, from a machine-learned potential, ±2 kJ/mol)

reaction: type; reaction enthalpy (kJ/mol); Gibbs energy of reaction (kJ/mol)
CC(C)(C)C=CCN + Br = CC(C)(C)CC(Br)CN: addition of hydrogen bromide to the C=C bond; -69.9; -22.3
CC(C)(C)C=CCN + C = C=CC(C)(C)C + CCN: exchange of groups with methane; 19.5; 12.2
CC(C)(C)C=CCN + Br = CC(C)(C)C(Br)CCN: addition of hydrogen bromide to the C=C bond; -71.6; -24.6
CC(C)(C)C=CCN + C=CC=C = CC(C)(C)C1CC=CCC1CN: Diels-Alder reaction with 1,3-butadiene; -139.1; -71.7
CC(C)(C)C=CCN + ClCl = CC(C)(C)C=CC(N)Cl + Cl: chlorination of a saturated carbon; -148.6; -144.6
CC(C)(C)C=CCN + O = CC(C)(C)C(O)CCN: addition of water to the C=C bond; -38.6; 13.7
CC(C)(C)C=CCN + [H][H] = CC(C)(C)CCCN: hydrogenation of the C=C bond; -116.1; -80.3
CC(C)(C)C=CCN + BrBr = CC(C)(C)C(Br)C(Br)CN: addition of bromine to the C=C bond; -113.0; -61.1